Calculated bond strengths (gas phase, 298.15 K, some bonds left out, machine-learned potential, ±2 kJ/mol)

**O=C(O)CNC(=O)C(C[N+](=O)[O-])C(F)(F)F**

bond  radicals formed                                                 bond dissociation enthalpy (kJ/mol)
C-O   O=[C]CNC(=O)C(C[N+](=O)[O-])C(F)(F)F + [OH] (hydroxyl radical)  466
C-C   O=[C]O + [CH2]NC(=O)C(C[N+](=O)[O-])C(F)(F)F                    363
C-N   [CH2]C(=O)O + [NH]C(=O)C(C[N+](=O)[O-])C(F)(F)F                 396
C-N   [NH]CC(=O)O + O=[C]C(C[N+](=O)[O-])C(F)(F)F                     424
C-C   O=[C]NCC(=O)O + O=[N+]([O-])C[CH]C(F)(F)F                       373
C-C   O=C(O)CNC(=O)[CH]C(F)(F)F + [CH2][N+](=O)[O-]                   372
C-C   O=C(O)CNC(=O)[CH]C[N+](=O)[O-] + F[C](F)F                       384
C-F   O=C(O)CNC(=O)C(C[N+](=O)[O-])[C](F)F + [F] (fluorine atom)      530
O-H   [O]C(=O)CNC(=O)C(C[N+](=O)[O-])C(F)(F)F + [H] (hydrogen atom)   472
C-H   O=C(O)[CH]NC(=O)C(C[N+](=O)[O-])C(F)(F)F + [H] (hydrogen atom)  359
N-H   O=C(O)C[N]C(=O)C(C[N+](=O)[O-])C(F)(F)F + [H] (hydrogen atom)   467
C-H   O=C(O)CNC(=O)[C](C[N+](=O)[O-])C(F)(F)F + [H] (hydrogen atom)   410
C-H   O=C(O)CNC(=O)C([CH][N+](=O)[O-])C(F)(F)F + [H] (hydrogen atom)  419

**O=CC(CCc1ccccc1)C(=O)NCBr**

bond  radicals formed                                        bond dissociation enthalpy (kJ/mol)
C-C   [CH]=O (formyl radical) + O=C([CH]CCc1ccccc1)NCBr      314
C-C   O=C[CH]C(=O)NCBr + [CH2]Cc1ccccc1                      333
C-C   [CH2]C(C=O)C(=O)NCBr + [CH2]c1ccccc1 (benzyl radical)  329
C-C   [CH2]CC(C=O)C(=O)NCBr + [c]1ccccc1 (phenyl radical)    429
C-C   O=C[CH]CCc1ccccc1 + O=[C]NCBr                          331
C-N   O=[C]C(C=O)CCc1ccccc1 + [NH]CBr                        410
C-N   [NH]C(=O)C(C=O)CCc1ccccc1 + [CH2]Br                    404
C-Br  [CH2]NC(=O)C(C=O)CCc1ccccc1 + [Br] (bromine atom)      265
C-H   O=[C]C(CCc1ccccc1)C(=O)NCBr + [H] (hydrogen atom)      368
C-H   O=C[C](CCc1ccccc1)C(=O)NCBr + [H] (hydrogen atom)      348
C-H   O=CC([CH]Cc1ccccc1)C(=O)NCBr + [H] (hydrogen atom)     405
C-H   O=CC(C[CH]c1ccccc1)C(=O)NCBr + [H] (hydrogen atom)     368
C-H   O=CC(CCc1[c]cccc1)C(=O)NCBr + [H] (hydrogen atom)      470
C-H   O=CC(CCc1c[c]ccc1)C(=O)NCBr + [H] (hydrogen atom)      466
C-H   O=CC(CCc1cc[c]cc1)C(=O)NCBr + [H] (hydrogen atom)      472
N-H   O=CC(CCc1ccccc1)C(=O)[N]CBr + [H] (hydrogen atom)      459
C-H   O=CC(CCc1ccccc1)C(=O)N[CH]Br + [H] (hydrogen atom)     396

**O=CC(CO)C(=O)NCO**

bond  radicals formed                                bond dissociation enthalpy (kJ/mol)
C-C   [CH]=O (formyl radical) + O=C([CH]CO)NCO       338
C-C   O=C[CH]C(=O)NCO + [CH2]O                       330
C-O   [CH2]C(C=O)C(=O)NCO + [OH] (hydroxyl radical)  408
C-C   O=C[CH]CO + O=[C]NCO                           342
C-N   O=[C]C(C=O)CO + [NH]CO                         423
C-N   [NH]C(=O)C(C=O)CO + [CH2]O                     418
C-O   [CH2]NC(=O)C(C=O)CO + [OH] (hydroxyl radical)  384
C-H   O=[C]C(CO)C(=O)NCO + [H] (hydrogen atom)       380
C-H   O=C[C](CO)C(=O)NCO + [H] (hydrogen atom)       380
C-H   O=CC([CH]O)C(=O)NCO + [H] (hydrogen atom)      396
O-H   [O]CC(C=O)C(=O)NCO + [H] (hydrogen atom)       457
N-H   O=CC(CO)C(=O)[N]CO + [H] (hydrogen atom)       470
C-H   O=CC(CO)C(=O)N[CH]O + [H] (hydrogen atom)      389
O-H   [O]CNC(=O)C(C=O)CO + [H] (hydrogen atom)       450

**O=CC(Cc1ccccc1)C(=O)NCS**

bond  radicals formed                                       bond dissociation enthalpy (kJ/mol)
C-C   [CH]=O (formyl radical) + O=C([CH]Cc1ccccc1)NCS       323
C-C   O=C[CH]C(=O)NCS + [CH2]c1ccccc1 (benzyl radical)      283
C-C   [CH2]C(C=O)C(=O)NCS + [c]1ccccc1 (phenyl radical)     436
C-C   O=C[CH]Cc1ccccc1 + O=[C]NCS                           333
C-N   O=[C]C(C=O)Cc1ccccc1 + [NH]CS                         416
C-N   [NH]C(=O)C(C=O)Cc1ccccc1 + [CH2]S                     390
C-S   [CH2]NC(=O)C(C=O)Cc1ccccc1 + [SH] (sulfanyl radical)  286
C-H   O=[C]C(Cc1ccccc1)C(=O)NCS + [H] (hydrogen atom)       377
C-H   O=C[C](Cc1ccccc1)C(=O)NCS + [H] (hydrogen atom)       357
C-H   O=CC([CH]c1ccccc1)C(=O)NCS + [H] (hydrogen atom)      376
C-H   O=CC(Cc1[c]cccc1)C(=O)NCS + [H] (hydrogen atom)       472
C-H   O=CC(Cc1c[c]ccc1)C(=O)NCS + [H] (hydrogen atom)       471
C-H   O=CC(Cc1cc[c]cc1)C(=O)NCS + [H] (hydrogen atom)       473
N-H   O=CC(Cc1ccccc1)C(=O)[N]CS + [H] (hydrogen atom)       458
C-H   O=CC(Cc1ccccc1)C(=O)N[CH]S + [H] (hydrogen atom)      386
S-H   O=CC(Cc1ccccc1)C(=O)NC[S] + [H] (hydrogen atom)       370

**O=CCC(O)C(=O)NCC(F)(F)F**

bond  radicals formed                                     bond dissociation enthalpy (kJ/mol)
C-C   [CH]=O (formyl radical) + [CH2]C(O)C(=O)NCC(F)(F)F  364
C-C   [CH2]C=O + O=C([CH]O)NCC(F)(F)F                     303
C-O   O=CC[CH]C(=O)NCC(F)(F)F + [OH] (hydroxyl radical)   395
C-C   O=CC[CH]O + O=[C]NCC(F)(F)F                         368
C-N   O=[C]C(O)CC=O + [NH]CC(F)(F)F                       427
C-N   [NH]C(=O)C(O)CC=O + [CH2]C(F)(F)F                   424
C-C   [CH2]NC(=O)C(O)CC=O + F[C](F)F                      386
C-F   O=CCC(O)C(=O)NC[C](F)F + [F] (fluorine atom)        535
C-H   O=[C]CC(O)C(=O)NCC(F)(F)F + [H] (hydrogen atom)     380
C-H   O=C[CH]C(O)C(=O)NCC(F)(F)F + [H] (hydrogen atom)    382
C-H   O=CC[C](O)C(=O)NCC(F)(F)F + [H] (hydrogen atom)     360
O-H   [O]C(CC=O)C(=O)NCC(F)(F)F + [H] (hydrogen atom)     453
N-H   O=CCC(O)C(=O)[N]CC(F)(F)F + [H] (hydrogen atom)     462
C-H   O=CCC(O)C(=O)N[CH]C(F)(F)F + [H] (hydrogen atom)    396

**O=CCC(O)C(=O)NCCO**

bond  radicals formed                                 bond dissociation enthalpy (kJ/mol)
C-C   [CH]=O (formyl radical) + [CH2]C(O)C(=O)NCCO    366
C-C   [CH2]C=O + O=C([CH]O)NCCO                       306
C-O   O=CC[CH]C(=O)NCCO + [OH] (hydroxyl radical)     398
C-C   O=CC[CH]O + O=[C]NCCO                           367
C-N   O=[C]C(O)CC=O + [NH]CCO                         426
C-N   [NH]C(=O)C(O)CC=O + [CH2]CO                     430
C-C   [CH2]NC(=O)C(O)CC=O + [CH2]O                    343
C-O   [CH2]CNC(=O)C(O)CC=O + [OH] (hydroxyl radical)  406
C-H   O=[C]CC(O)C(=O)NCCO + [H] (hydrogen atom)       380
C-H   O=C[CH]C(O)C(=O)NCCO + [H] (hydrogen atom)      388
C-H   O=CC[C](O)C(=O)NCCO + [H] (hydrogen atom)       363
O-H   [O]C(CC=O)C(=O)NCCO + [H] (hydrogen atom)       454
N-H   O=CCC(O)C(=O)[N]CCO + [H] (hydrogen atom)       467
C-H   O=CCC(O)C(=O)N[CH]CO + [H] (hydrogen atom)      397
C-H   O=CCC(O)C(=O)NC[CH]O + [H] (hydrogen atom)      391
O-H   [O]CCNC(=O)C(O)CC=O + [H] (hydrogen atom)       448

**C#CC(C)C(=O)O**

bond  radicals formed                          bond dissociation enthalpy (kJ/mol)
C-C   [C]#C + C[CH]C(=O)O                      479
C-C   C#C[CH]C(=O)O + [CH3] (methyl radical)   313
C-C   C#C[CH]C + O=[C]O                        325
C-O   C#CC(C)[C]=O + [OH] (hydroxyl radical)   456
C-H   [C]#CC(C)C(=O)O + [H] (hydrogen atom)    559
C-H   C#C[C](C)C(=O)O + [H] (hydrogen atom)    344
C-H   C#CC([CH2])C(=O)O + [H] (hydrogen atom)  434
O-H   C#CC(C)C([O])=O + [H] (hydrogen atom)    459

**C#CCC(CC(=O)O)C(=O)O**

bond  radicals formed                                bond dissociation enthalpy (kJ/mol)
C-C   [C]#C + [CH2]C(CC(=O)O)C(=O)O                  529
C-C   C#C[CH2] + O=C(O)[CH]CC(=O)O                   303
C-C   C#CC[CH]C(=O)O + [CH2]C(=O)O                   337
C-C   C#CCC([CH2])C(=O)O + O=[C]O                    392
C-O   C#CCC(C[C]=O)C(=O)O + [OH] (hydroxyl radical)  460
C-C   C#CC[CH]CC(=O)O + O=[C]O                       385
C-O   C#CCC([C]=O)CC(=O)O + [OH] (hydroxyl radical)  459
C-H   [C]#CCC(CC(=O)O)C(=O)O + [H] (hydrogen atom)   556
C-H   C#C[CH]C(CC(=O)O)C(=O)O + [H] (hydrogen atom)  378
C-H   C#CC[C](CC(=O)O)C(=O)O + [H] (hydrogen atom)   386
C-H   C#CCC([CH]C(=O)O)C(=O)O + [H] (hydrogen atom)  397
O-H   C#CCC(CC([O])=O)C(=O)O + [H] (hydrogen atom)   462
O-H   C#CCC(CC(=O)O)C([O])=O + [H] (hydrogen atom)   460